Calculated bond dissociation enthalpy by substituent (isolated molecules, 298.15 K, from a machine-learned potential, ±0.5 kcal/mol):

| substituent | molecule | product | bond dissociation enthalpy (kcal/mol) |
| --- | --- | --- | --- |
| methoxycarbonyl | COC(=O)C(O)C(=O)OCC#N | COC(=O)[CH]O + N#CCO[C]=O | 76.1 |
| cyano | N#CCOC(=O)C(O)C#N | N#CCO[C]=O + N#C[CH]O | 77.8 |
| phenyl | N#CCOC(=O)C(O)c1ccccc1 | N#CCO[C]=O + O[CH]c1ccccc1 | 79.4 |
| chloro | N#CCOC(=O)C(O)Cl | N#CCO[C]=O + O[CH]Cl | 88.4 |
| acetoxy | CC(=O)OC(O)C(=O)OCC#N | CC(=O)O[CH]O + N#CCO[C]=O | 89.6 |

| substituent | molecule | product | bond dissociation enthalpy (kcal/mol) |
| --- | --- | --- | --- |
| methoxycarbonyl | COC(=O)c1cocc1N | COC(=O)c1co[c]c1N + [H] | 117.6 |
| acetamido | CC(=O)Nc1cocc1N | CC(=O)Nc1co[c]c1N + [H] | 118.3 |
| H | Nc1ccoc1 | Nc1[c]occ1 + [H] | 118.4 |
| acetoxy | CC(=O)Oc1cocc1N | CC(=O)Oc1co[c]c1N + [H] | 119.2 |
| dimethylamino | CN(C)c1cocc1N | CN(C)c1co[c]c1N + [H] | 119.9 |

| substituent | molecule | product | bond dissociation enthalpy (kcal/mol) |
| --- | --- | --- | --- |
| ethyl | CCCNC(=O)NCCN | CCCN[C]=O + [NH]CCN | 93.8 |
| H | CNC(=O)NCCN | CN[C]=O + [NH]CCN | 94.3 |
| phenyl | NCCNC(=O)NCc1ccccc1 | [NH]CCN + O=[C]NCc1ccccc1 | 95.0 |
| acetamido | CC(=O)NCNC(=O)NCCN | CC(=O)NCN[C]=O + [NH]CCN | 96.7 |
| cyano | N#CCNC(=O)NCCN | N#CCN[C]=O + [NH]CCN | 98.1 |